Calculated oxime formation with NO by substituent (gas phase, 298.15 K, ±3 kJ/mol)

substituent: molecule, product, reaction enthalpy (kJ/mol)
nitro: O=C(CCl)C[N+](=O)[O-], O=[N+]([O-])CC(CCl)=NO + O, -58
methylsulfonyl: CS(=O)(=O)CC(=O)CCl, CS(=O)(=O)CC(CCl)=NO + O, -58
carbamoyl: NC(=O)CC(=O)CCl, NC(=O)CC(CCl)=NO + O, -57
bromo: O=C(CCl)CBr, ON=C(CCl)CBr + O, -56
benzyl: O=C(CCl)CCc1ccccc1, ON=C(CCl)CCc1ccccc1 + O, -55
cyano: N#CCC(=O)CCl, N#CCC(CCl)=NO + O, -55
mercapto: O=C(CS)CCl, ON=C(CS)CCl + O, -55
trifluoromethyl: O=C(CCl)CC(F)(F)F, ON=C(CCl)CC(F)(F)F + O, -55
chloro: O=C(CCl)CCl, ON=C(CCl)CCl + O, -55
fluoro: O=C(CF)CCl, ON=C(CF)CCl + O, -54
vinyl: C=CCC(=O)CCl, C=CCC(CCl)=NO + O, -54
carboxy: O=C(O)CC(=O)CCl, O=C(O)CC(CCl)=NO + O, -53
methoxy: COCC(=O)CCl, COCC(CCl)=NO + O, -53
dimethylamino: CN(C)CC(=O)CCl, CN(C)CC(CCl)=NO + O, -52
phenyl: O=C(CCl)Cc1ccccc1, ON=C(CCl)Cc1ccccc1 + O, -52
methoxycarbonyl: COC(=O)CC(=O)CCl, COC(=O)CC(CCl)=NO + O, -52
cyclopropyl: O=C(CCl)CC1CC1, ON=C(CCl)CC1CC1 + O, -52
ethynyl: C#CCC(=O)CCl, C#CCC(CCl)=NO + O, -52
H: CC(=O)CCl, CC(CCl)=NO + O, -52
tert-butyl: CC(C)(C)CC(=O)CCl, CC(C)(C)CC(CCl)=NO + O, -51
amino: NCC(=O)CCl, NCC(CCl)=NO + O, -51
acetamido: CC(=O)NCC(=O)CCl, CC(=O)NCC(CCl)=NO + O, -51
isopropyl: CC(C)CC(=O)CCl, CC(C)CC(CCl)=NO + O, -50
ethyl: CCCC(=O)CCl, CCCC(CCl)=NO + O, -49
methylthio: CSCC(=O)CCl, CSCC(CCl)=NO + O, -49
hydroperoxy: O=C(CCl)COO, ON=C(CCl)COO + O, -48
methyl: CCC(=O)CCl, CCC(CCl)=NO + O, -48
acetoxy: CC(=O)OCC(=O)CCl, CC(=O)OCC(CCl)=NO + O, -47
hydroxymethyl: O=C(CCl)CCO, OCCC(CCl)=NO + O, -46
aminomethyl: NCCC(=O)CCl, NCCC(CCl)=NO + O, -45
hydroxy: O=C(CO)CCl, OCC(CCl)=NO + O, -44